Calculated torsional energies (isolated molecules, the rest relaxed at each angle, atoms numbered as in the SMILES, hydrogens last, from a machine-learned potential, ±0.004 eV):

C=CCN1C=CNC=C1:

C2-C3-N4-C5 angle (degrees): relative energy (eV)
-120: 0.109
-60: 0.031
0: 0.204
60: 0.031
120: 0.109
180: 0.028

C#C[C@H]1CC[C@@H](SC)CC1:

C5-C6-S7-C8 angle (degrees): relative energy (eV)
-120: 0.125
-60: 0.016
0: 0.208
60: 0.052
120: 0.173
180: 0.020

O=C1CC[C@@H]([N+](=O)[O-])N1:

C4-C5-N6-O7 angle (degrees): relative energy (eV)
-120: 0.025
-60: 0.013
0: 0.057
60: 0.023
120: 0.012
180: 0.057